Electron affinities of radicals, calculated (isolated molecules, 298.15 K, ±2 kJ/mol)

radical: anion | electron affinity (kJ/mol)
- [CH2]C(=O)Oc1c[nH]c2cc(C)ccc12: [CH2-]C(=O)Oc1c[nH]c2cc(C)ccc12 | 196
- CC(=O)OC1=C[N]c2cc(C)ccc21: CC(=O)Oc1c[n-]c2cc(C)ccc12 | 243